Computed effects of one substituent (isolated molecules, 298.15 K, ±3 kJ/mol)

**Bond dissociation enthalpy**

{"substituent": "tert-butyl", "molecule": "CC(C)(C)c1ccc(C(F)(F)F)[nH]1", "product": "CC(C)(C)c1[c]cc(C(F)(F)F)[nH]1 + [H]", "bond_dissociation_enthalpy_kj_per_mol": 498.2}
{"substituent": "isopropyl", "molecule": "CC(C)c1ccc(C(F)(F)F)[nH]1", "product": "CC(C)c1[c]cc(C(F)(F)F)[nH]1 + [H]", "bond_dissociation_enthalpy_kj_per_mol": 501.1}
{"substituent": "acetyl", "molecule": "CC(=O)c1ccc(C(F)(F)F)[nH]1", "product": "CC(=O)c1[c]cc(C(F)(F)F)[nH]1 + [H]", "bond_dissociation_enthalpy_kj_per_mol": 501.3}
{"substituent": "methyl", "molecule": "Cc1ccc(C(F)(F)F)[nH]1", "product": "Cc1[c]cc(C(F)(F)F)[nH]1 + [H]", "bond_dissociation_enthalpy_kj_per_mol": 501.4}
{"substituent": "cyclopropyl", "molecule": "FC(F)(F)c1ccc(C2CC2)[nH]1", "product": "FC(F)(F)c1c[c]c(C2CC2)[nH]1 + [H]", "bond_dissociation_enthalpy_kj_per_mol": 501.4}
{"substituent": "H", "molecule": "FC(F)(F)c1ccc[nH]1", "product": "FC(F)(F)c1c[c]c[nH]1 + [H]", "bond_dissociation_enthalpy_kj_per_mol": 501.9}
{"substituent": "vinyl", "molecule": "C=Cc1ccc(C(F)(F)F)[nH]1", "product": "C=Cc1[c]cc(C(F)(F)F)[nH]1 + [H]", "bond_dissociation_enthalpy_kj_per_mol": 502.1}
{"substituent": "methoxy", "molecule": "COc1ccc(C(F)(F)F)[nH]1", "product": "COc1[c]cc(C(F)(F)F)[nH]1 + [H]", "bond_dissociation_enthalpy_kj_per_mol": 502.2}
{"substituent": "dimethylamino", "molecule": "CN(C)c1ccc(C(F)(F)F)[nH]1", "product": "CN(C)c1[c]cc(C(F)(F)F)[nH]1 + [H]", "bond_dissociation_enthalpy_kj_per_mol": 502.4}
{"substituent": "methylthio", "molecule": "CSc1ccc(C(F)(F)F)[nH]1", "product": "CSc1[c]cc(C(F)(F)F)[nH]1 + [H]", "bond_dissociation_enthalpy_kj_per_mol": 502.6}
{"substituent": "methoxycarbonyl", "molecule": "COC(=O)c1ccc(C(F)(F)F)[nH]1", "product": "COC(=O)c1[c]cc(C(F)(F)F)[nH]1 + [H]", "bond_dissociation_enthalpy_kj_per_mol": 504.5}
{"substituent": "mercapto", "molecule": "FC(F)(F)c1ccc(S)[nH]1", "product": "FC(F)(F)c1c[c]c(S)[nH]1 + [H]", "bond_dissociation_enthalpy_kj_per_mol": 504.6}
{"substituent": "ethynyl", "molecule": "C#Cc1ccc(C(F)(F)F)[nH]1", "product": "C#Cc1[c]cc(C(F)(F)F)[nH]1 + [H]", "bond_dissociation_enthalpy_kj_per_mol": 504.9}
{"substituent": "carboxy", "molecule": "O=C(O)c1ccc(C(F)(F)F)[nH]1", "product": "O=C(O)c1[c]cc(C(F)(F)F)[nH]1 + [H]", "bond_dissociation_enthalpy_kj_per_mol": 505.7}
{"substituent": "trifluoromethyl", "molecule": "FC(F)(F)c1ccc(C(F)(F)F)[nH]1", "product": "FC(F)(F)c1[c]cc(C(F)(F)F)[nH]1 + [H]", "bond_dissociation_enthalpy_kj_per_mol": 506.1}
{"substituent": "bromo", "molecule": "FC(F)(F)c1ccc(Br)[nH]1", "product": "FC(F)(F)c1c[c]c(Br)[nH]1 + [H]", "bond_dissociation_enthalpy_kj_per_mol": 506.8}
{"substituent": "methylsulfonyl", "molecule": "CS(=O)(=O)c1ccc(C(F)(F)F)[nH]1", "product": "CS(=O)(=O)c1[c]cc(C(F)(F)F)[nH]1 + [H]", "bond_dissociation_enthalpy_kj_per_mol": 507.2}
{"substituent": "cyano", "molecule": "N#Cc1ccc(C(F)(F)F)[nH]1", "product": "N#Cc1[c]cc(C(F)(F)F)[nH]1 + [H]", "bond_dissociation_enthalpy_kj_per_mol": 507.4}
{"substituent": "acetoxy", "molecule": "CC(=O)Oc1ccc(C(F)(F)F)[nH]1", "product": "CC(=O)Oc1[c]cc(C(F)(F)F)[nH]1 + [H]", "bond_dissociation_enthalpy_kj_per_mol": 508.2}
{"substituent": "nitro", "molecule": "O=[N+]([O-])c1ccc(C(F)(F)F)[nH]1", "product": "O=[N+]([O-])c1[c]cc(C(F)(F)F)[nH]1 + [H]", "bond_dissociation_enthalpy_kj_per_mol": 511.3}

**Hydrolysis of the C(=O)-N bond with O**

{"substituent": "chloro", "molecule": "CS(=O)(=O)CC(=O)NCCl", "product": "CS(=O)(=O)CC(=O)O + NCCl", "reaction_enthalpy_kj_per_mol": 19.5}
{"substituent": "bromo", "molecule": "CS(=O)(=O)CC(=O)NCBr", "product": "CS(=O)(=O)CC(=O)O + NCBr", "reaction_enthalpy_kj_per_mol": 26.3}
{"substituent": "methoxy", "molecule": "COCNC(=O)CS(C)(=O)=O", "product": "COCN + CS(=O)(=O)CC(=O)O", "reaction_enthalpy_kj_per_mol": 32.2}
{"substituent": "cyano", "molecule": "CS(=O)(=O)CC(=O)NCC#N", "product": "CS(=O)(=O)CC(=O)O + N#CCN", "reaction_enthalpy_kj_per_mol": 32.3}
{"substituent": "acetoxy", "molecule": "CC(=O)OCNC(=O)CS(C)(=O)=O", "product": "CC(=O)OCN + CS(=O)(=O)CC(=O)O", "reaction_enthalpy_kj_per_mol": 36.1}
{"substituent": "mercapto", "molecule": "CS(=O)(=O)CC(=O)NCS", "product": "CS(=O)(=O)CC(=O)O + NCS", "reaction_enthalpy_kj_per_mol": 36.3}
{"substituent": "methylsulfonyl", "molecule": "CS(=O)(=O)CNC(=O)CS(C)(=O)=O", "product": "CS(=O)(=O)CC(=O)O + CS(=O)(=O)CN", "reaction_enthalpy_kj_per_mol": 41.3}
{"substituent": "hydroxy", "molecule": "CS(=O)(=O)CC(=O)NCO", "product": "CS(=O)(=O)CC(=O)O + NCO", "reaction_enthalpy_kj_per_mol": 41.4}
{"substituent": "dimethylamino", "molecule": "CN(C)CNC(=O)CS(C)(=O)=O", "product": "CN(C)CN + CS(=O)(=O)CC(=O)O", "reaction_enthalpy_kj_per_mol": 43.2}
{"substituent": "methylthio", "molecule": "CSCNC(=O)CS(C)(=O)=O", "product": "CS(=O)(=O)CC(=O)O + CSCN", "reaction_enthalpy_kj_per_mol": 43.5}
{"substituent": "amino", "molecule": "CS(=O)(=O)CC(=O)NCN", "product": "CS(=O)(=O)CC(=O)O + NCN", "reaction_enthalpy_kj_per_mol": 43.9}
{"substituent": "vinyl", "molecule": "C=CCNC(=O)CS(C)(=O)=O", "product": "C=CCN + CS(=O)(=O)CC(=O)O", "reaction_enthalpy_kj_per_mol": 44.7}
{"substituent": "methoxycarbonyl", "molecule": "COC(=O)CNC(=O)CS(C)(=O)=O", "product": "COC(=O)CN + CS(=O)(=O)CC(=O)O", "reaction_enthalpy_kj_per_mol": 47.6}
{"substituent": "cyclopropyl", "molecule": "CS(=O)(=O)CC(=O)NCC1CC1", "product": "CS(=O)(=O)CC(=O)O + NCC1CC1", "reaction_enthalpy_kj_per_mol": 48.3}
{"substituent": "ethyl", "molecule": "CCCNC(=O)CS(C)(=O)=O", "product": "CCCN + CS(=O)(=O)CC(=O)O", "reaction_enthalpy_kj_per_mol": 48.6}
{"substituent": "hydroxymethyl", "molecule": "CS(=O)(=O)CC(=O)NCCO", "product": "CS(=O)(=O)CC(=O)O + NCCO", "reaction_enthalpy_kj_per_mol": 48.9}
{"substituent": "benzyl", "molecule": "CS(=O)(=O)CC(=O)NCCc1ccccc1", "product": "CS(=O)(=O)CC(=O)O + NCCc1ccccc1", "reaction_enthalpy_kj_per_mol": 49.4}
{"substituent": "acetyl", "molecule": "CC(=O)CNC(=O)CS(C)(=O)=O", "product": "CC(=O)CN + CS(=O)(=O)CC(=O)O", "reaction_enthalpy_kj_per_mol": 49.9}
{"substituent": "isopropyl", "molecule": "CC(C)CNC(=O)CS(C)(=O)=O", "product": "CC(C)CN + CS(=O)(=O)CC(=O)O", "reaction_enthalpy_kj_per_mol": 50.6}
{"substituent": "phenyl", "molecule": "CS(=O)(=O)CC(=O)NCc1ccccc1", "product": "CS(=O)(=O)CC(=O)O + NCc1ccccc1", "reaction_enthalpy_kj_per_mol": 51.2}

**Proton affinity**

{"substituent": "mercapto", "molecule": "CC(=O)CC(=O)S", "product": "CC(=O)CC(=[OH+])S", "proton_affinity_kj_per_mol": 854.0}
{"substituent": "carboxymethyl", "molecule": "CC(=O)CC(=O)CC(=O)O", "product": "CC(=O)CC(=[OH+])CC(=O)O", "proton_affinity_kj_per_mol": 855.7}
{"substituent": "methyl", "molecule": "CC(=O)CC(C)=O (acetylacetone)", "product": "CC(=O)CC(C)=[OH+]", "proton_affinity_kj_per_mol": 867.5}
{"substituent": "4-(trifluoromethyl)phenyl", "molecule": "CC(=O)CC(=O)c1ccc(C(F)(F)F)cc1", "product": "CC(=O)CC(=[OH+])c1ccc(C(F)(F)F)cc1", "proton_affinity_kj_per_mol": 872.7}
{"substituent": "methylthio", "molecule": "CSC(=O)CC(C)=O", "product": "CSC(=[OH+])CC(C)=O", "proton_affinity_kj_per_mol": 877.3}
{"substituent": "benzyl", "molecule": "CC(=O)CC(=O)Cc1ccccc1", "product": "CC(=O)CC(=[OH+])Cc1ccccc1", "proton_affinity_kj_per_mol": 882.9}
{"substituent": "trimethylsilyl", "molecule": "CC(=O)CC(=O)[Si](C)(C)C", "product": "CC(=O)CC(=[OH+])[Si](C)(C)C", "proton_affinity_kj_per_mol": 889.5}
{"substituent": "cyclopropyl", "molecule": "CC(=O)CC(=O)C1CC1", "product": "CC(=O)CC(=[OH+])C1CC1", "proton_affinity_kj_per_mol": 895.3}
{"substituent": "dimethylamino", "molecule": "CC(=O)CC(=O)N(C)C", "product": "CC(=O)CC(=[OH+])N(C)C", "proton_affinity_kj_per_mol": 938.9}